Computed weakest bonds of unstable molecules (gas phase, 298.15 K, machine-learned potential, ±0.5 kcal/mol):

{"molecule": "O=C1CC(S)CN1[N+](=O)[O-]", "weakest_bond": "N-N", "bond_dissociation_enthalpy_kcal_per_mol": 46.1}